Dissociation curves, computed (isolated molecules, molecules kept rigid in the shapes that they have in contact, zero with the same shapes far apart, ±0.4 kJ/mol)

**Oc1ccccn1 (2-hydroxypyridine) and CC(C)(C)C (neopentane), C···C**

distance (Å): energy (kJ/mol)
3.29: -7
3.49: -12
3.69: -13
3.89: -12
4.09: -11
4.39: -8
4.69: -6
5.19: -4
5.69: -2
6.69: -1
7.69: 0
9.69: 0

**C/C(O)=C/C=O and CC=O (acetaldehyde), O···C**

2.41: -9
2.61: -19
2.81: -21
3.01: -20
3.21: -17
3.51: -14
3.81: -10
4.31: -7
4.81: -4
5.81: -2
6.81: -1
8.81: -1

**CBC1CC1 and COC=O (methyl formate), B···O**

2.22: -8
2.42: -16
2.62: -17
2.82: -16
3.02: -14
3.32: -11
3.62: -8
4.12: -4
4.62: -2
5.62: -1
6.62: 0
8.62: 0

**N[C@@H](Br)C(=O)O and CC(C)=O (acetone), H···O**

1.29: -14
1.49: -47
1.69: -53
1.89: -50
2.09: -43
2.39: -33
2.69: -24
3.19: -14
3.69: -9
4.69: -4
5.69: -2
7.69: -1